Bond dissociation enthalpy by substituent (computed, gas phase, 298.15 K, from a machine-learned potential, ±3 kJ/mol)

{"substituent": "vinyl", "molecule": "C=CCNS(=O)(=O)c1cccc(NC(C)=O)c1", "product": "C=C[CH]NS(=O)(=O)c1cccc(NC(C)=O)c1 + [H]", "bond_dissociation_enthalpy_kj_per_mol": 338.5}
{"substituent": "formyl", "molecule": "CC(=O)Nc1cccc(S(=O)(=O)NCC=O)c1", "product": "CC(=O)Nc1cccc(S(=O)(=O)N[CH]C=O)c1 + [H]", "bond_dissociation_enthalpy_kj_per_mol": 338.5}
{"substituent": "acetyl", "molecule": "CC(=O)CNS(=O)(=O)c1cccc(NC(C)=O)c1", "product": "CC(=O)[CH]NS(=O)(=O)c1cccc(NC(C)=O)c1 + [H]", "bond_dissociation_enthalpy_kj_per_mol": 352.9}
{"substituent": "ethynyl", "molecule": "C#CCNS(=O)(=O)c1cccc(NC(C)=O)c1", "product": "C#C[CH]NS(=O)(=O)c1cccc(NC(C)=O)c1 + [H]", "bond_dissociation_enthalpy_kj_per_mol": 353.7}
{"substituent": "carboxy", "molecule": "CC(=O)Nc1cccc(S(=O)(=O)NCC(=O)O)c1", "product": "CC(=O)Nc1cccc(S(=O)(=O)N[CH]C(=O)O)c1 + [H]", "bond_dissociation_enthalpy_kj_per_mol": 359.3}
{"substituent": "carbamoyl", "molecule": "CC(=O)Nc1cccc(S(=O)(=O)NCC(N)=O)c1", "product": "CC(=O)Nc1cccc(S(=O)(=O)N[CH]C(N)=O)c1 + [H]", "bond_dissociation_enthalpy_kj_per_mol": 361.2}
{"substituent": "cyano", "molecule": "CC(=O)Nc1cccc(S(=O)(=O)NCC#N)c1", "product": "CC(=O)Nc1cccc(S(=O)(=O)N[CH]C#N)c1 + [H]", "bond_dissociation_enthalpy_kj_per_mol": 364.3}
{"substituent": "nitro", "molecule": "CC(=O)Nc1cccc(S(=O)(=O)NC[N+](=O)[O-])c1", "product": "CC(=O)Nc1cccc(S(=O)(=O)N[CH][N+](=O)[O-])c1 + [H]", "bond_dissociation_enthalpy_kj_per_mol": 377.9}
{"substituent": "amino", "molecule": "CC(=O)Nc1cccc(S(=O)(=O)NCN)c1", "product": "CC(=O)Nc1cccc(S(=O)(=O)N[CH]N)c1 + [H]", "bond_dissociation_enthalpy_kj_per_mol": 379.9}
{"substituent": "dimethylamino", "molecule": "CC(=O)Nc1cccc(S(=O)(=O)NCN(C)C)c1", "product": "CC(=O)Nc1cccc(S(=O)(=O)N[CH]N(C)C)c1 + [H]", "bond_dissociation_enthalpy_kj_per_mol": 382.3}
{"substituent": "methylthio", "molecule": "CSCNS(=O)(=O)c1cccc(NC(C)=O)c1", "product": "CS[CH]NS(=O)(=O)c1cccc(NC(C)=O)c1 + [H]", "bond_dissociation_enthalpy_kj_per_mol": 383.1}
{"substituent": "mercapto", "molecule": "CC(=O)Nc1cccc(S(=O)(=O)NCS)c1", "product": "CC(=O)Nc1cccc(S(=O)(=O)N[CH]S)c1 + [H]", "bond_dissociation_enthalpy_kj_per_mol": 384.4}
{"substituent": "cyclopropyl", "molecule": "CC(=O)Nc1cccc(S(=O)(=O)NCC2CC2)c1", "product": "CC(=O)Nc1cccc(S(=O)(=O)N[CH]C2CC2)c1 + [H]", "bond_dissociation_enthalpy_kj_per_mol": 394.1}
{"substituent": "methoxy", "molecule": "COCNS(=O)(=O)c1cccc(NC(C)=O)c1", "product": "CO[CH]NS(=O)(=O)c1cccc(NC(C)=O)c1 + [H]", "bond_dissociation_enthalpy_kj_per_mol": 395.1}
{"substituent": "methyl", "molecule": "CCNS(=O)(=O)c1cccc(NC(C)=O)c1", "product": "C[CH]NS(=O)(=O)c1cccc(NC(C)=O)c1 + [H]", "bond_dissociation_enthalpy_kj_per_mol": 395.5}
{"substituent": "ethyl", "molecule": "CCCNS(=O)(=O)c1cccc(NC(C)=O)c1", "product": "CC[CH]NS(=O)(=O)c1cccc(NC(C)=O)c1 + [H]", "bond_dissociation_enthalpy_kj_per_mol": 395.7}
{"substituent": "aminomethyl", "molecule": "CC(=O)Nc1cccc(S(=O)(=O)NCCN)c1", "product": "CC(=O)Nc1cccc(S(=O)(=O)N[CH]CN)c1 + [H]", "bond_dissociation_enthalpy_kj_per_mol": 395.8}
{"substituent": "hydroxymethyl", "molecule": "CC(=O)Nc1cccc(S(=O)(=O)NCCO)c1", "product": "CC(=O)Nc1cccc(S(=O)(=O)N[CH]CO)c1 + [H]", "bond_dissociation_enthalpy_kj_per_mol": 396.3}
{"substituent": "hydroxy", "molecule": "CC(=O)Nc1cccc(S(=O)(=O)NCO)c1", "product": "CC(=O)Nc1cccc(S(=O)(=O)N[CH]O)c1 + [H]", "bond_dissociation_enthalpy_kj_per_mol": 396.5}
{"substituent": "isopropyl", "molecule": "CC(=O)Nc1cccc(S(=O)(=O)NCC(C)C)c1", "product": "CC(=O)Nc1cccc(S(=O)(=O)N[CH]C(C)C)c1 + [H]", "bond_dissociation_enthalpy_kj_per_mol": 396.7}
{"substituent": "H", "molecule": "CNS(=O)(=O)c1cccc(NC(C)=O)c1", "product": "[CH2]NS(=O)(=O)c1cccc(NC(C)=O)c1 + [H]", "bond_dissociation_enthalpy_kj_per_mol": 400.5}
{"substituent": "chloro", "molecule": "CC(=O)Nc1cccc(S(=O)(=O)NCCl)c1", "product": "CC(=O)Nc1cccc(S(=O)(=O)N[CH]Cl)c1 + [H]", "bond_dissociation_enthalpy_kj_per_mol": 402.5}
{"substituent": "bromo", "molecule": "CC(=O)Nc1cccc(S(=O)(=O)NCBr)c1", "product": "CC(=O)Nc1cccc(S(=O)(=O)N[CH]Br)c1 + [H]", "bond_dissociation_enthalpy_kj_per_mol": 408.1}
{"substituent": "fluoro", "molecule": "CC(=O)Nc1cccc(S(=O)(=O)NCF)c1", "product": "CC(=O)Nc1cccc(S(=O)(=O)N[CH]F)c1 + [H]", "bond_dissociation_enthalpy_kj_per_mol": 418.7}